Conformers (computed, gas phase, atoms numbered as in the SMILES, hydrogens last, from a machine-learned potential, ±0.1 kcal/mol)

**COC#CCOC**

{"conformer": "1", "shape": "C4-C5-O6-C7 66°", "energy_above_the_lowest_kcal_per_mol": 0.00}
{"conformer": "2", "shape": "C4-C5-O6-C7 -66°", "energy_above_the_lowest_kcal_per_mol": 0.26}
{"conformer": "3", "shape": "C4-C5-O6-C7 180°", "energy_above_the_lowest_kcal_per_mol": 1.82}

**CC(C)(C)[C@H]1CC[C@H](S)C1**

{"conformer": "1", "shape": "C1-C2-C5-C6 174°; C7-C8-S9-H26 65°", "energy_above_the_lowest_kcal_per_mol": 0.00}
{"conformer": "2", "shape": "C1-C2-C5-C6 -57°; C7-C8-S9-H26 58°", "energy_above_the_lowest_kcal_per_mol": 0.09}
{"conformer": "3", "shape": "C1-C2-C5-C6 -58°; C7-C8-S9-H26 -168°", "energy_above_the_lowest_kcal_per_mol": 0.18}
{"conformer": "4", "shape": "C1-C2-C5-C6 -58°; C7-C8-S9-H26 -60°", "energy_above_the_lowest_kcal_per_mol": 0.37}
{"conformer": "5", "shape": "C1-C2-C5-C6 62°; C7-C8-S9-H26 179°", "energy_above_the_lowest_kcal_per_mol": 0.62}

**CC(C)(C)[C@H]1CC[C@@H](S)C1**

{"conformer": "1", "shape": "C1-C2-C5-C6 61°; C7-C8-S9-H26 -63°", "energy_above_the_lowest_kcal_per_mol": 0.00}
{"conformer": "2", "shape": "C1-C2-C5-C6 -64°; C7-C8-S9-H26 -63°", "energy_above_the_lowest_kcal_per_mol": 0.24}
{"conformer": "3", "shape": "C1-C2-C5-C6 58°; C7-C8-S9-H26 172°", "energy_above_the_lowest_kcal_per_mol": 0.45}

**CC(=O)Nc1cccc(CCCO)c1**

{"conformer": "1", "shape": "C1-C2-N4-C5 -172°; C2-N4-C5-C6 137°; C8-C9-C10-C11 -86°; C9-C10-C11-C12 -50°; C10-C11-C12-O13 -57°; hydrogen bond O13-H···O3 2.09 Å", "energy_above_the_lowest_kcal_per_mol": 0.00}
{"conformer": "2", "shape": "C1-C2-N4-C5 175°; C2-N4-C5-C6 -177°; C8-C9-C10-C11 75°; C9-C10-C11-C12 61°; C10-C11-C12-O13 -79°", "energy_above_the_lowest_kcal_per_mol": 2.51}
{"conformer": "3", "shape": "C1-C2-N4-C5 177°; C2-N4-C5-C6 7°; C8-C9-C10-C11 104°; C9-C10-C11-C12 -61°; C10-C11-C12-O13 79°", "energy_above_the_lowest_kcal_per_mol": 2.69}
{"conformer": "4", "shape": "C1-C2-N4-C5 -179°; C2-N4-C5-C6 177°; C8-C9-C10-C11 -97°; C9-C10-C11-C12 178°; C10-C11-C12-O13 -62°", "energy_above_the_lowest_kcal_per_mol": 2.92}
{"conformer": "5", "shape": "C1-C2-N4-C5 177°; C2-N4-C5-C6 3°; C8-C9-C10-C11 84°; C9-C10-C11-C12 180°; C10-C11-C12-O13 62°", "energy_above_the_lowest_kcal_per_mol": 3.00}

**C[Si](C)(C)[C@H](Cc1cccnc1)[C@H](CO)c1ccc[nH]1**

{"conformer": "1", "shape": "C1-Si2-C5-C6 -73°; Si2-C5-C6-C7 168°; C5-C6-C7-C8 -52°; Si2-C5-C13-C14 -159°; C5-C13-C14-O15 166°", "energy_above_the_lowest_kcal_per_mol": 0.00}
{"conformer": "2", "shape": "C1-Si2-C5-C6 78°; Si2-C5-C6-C7 103°; C5-C6-C7-C8 -117°; Si2-C5-C13-C14 -51°; C5-C13-C14-O15 -57°; hydrogen bond N20-H···O15 2.16 Å", "energy_above_the_lowest_kcal_per_mol": 0.06}
{"conformer": "3", "shape": "C1-Si2-C5-C6 48°; Si2-C5-C6-C7 69°; C5-C6-C7-C8 -118°; Si2-C5-C13-C14 -173°; C5-C13-C14-O15 48°", "energy_above_the_lowest_kcal_per_mol": 0.43}
{"conformer": "4", "shape": "C1-Si2-C5-C6 41°; Si2-C5-C6-C7 64°; C5-C6-C7-C8 61°; Si2-C5-C13-C14 55°; C5-C13-C14-O15 168°; hydrogen bond N20-H···O15 2.07 Å", "energy_above_the_lowest_kcal_per_mol": 0.47}
{"conformer": "5", "shape": "C1-Si2-C5-C6 -79°; Si2-C5-C6-C7 64°; C5-C6-C7-C8 -119°; Si2-C5-C13-C14 56°; C5-C13-C14-O15 168°; hydrogen bond N20-H···O15 2.07 Å", "energy_above_the_lowest_kcal_per_mol": 0.90}

**C[Si](C)(C)[C@H](Cc1cccnc1)[C@@H](CO)c1ccc[nH]1**

{"conformer": "1", "shape": "C1-Si2-C5-C6 -72°; Si2-C5-C6-C7 172°; C5-C6-C7-C8 -53°; Si2-C5-C13-C14 -71°; C5-C13-C14-O15 -171°", "energy_above_the_lowest_kcal_per_mol": 0.00}
{"conformer": "2", "shape": "C1-Si2-C5-C6 -157°; Si2-C5-C6-C7 -64°; C5-C6-C7-C8 -69°; Si2-C5-C13-C14 -177°; C5-C13-C14-O15 -175°", "energy_above_the_lowest_kcal_per_mol": 0.38}
{"conformer": "3", "shape": "C1-Si2-C5-C6 72°; Si2-C5-C6-C7 175°; C5-C6-C7-C8 112°; Si2-C5-C13-C14 -38°; C5-C13-C14-O15 74°", "energy_above_the_lowest_kcal_per_mol": 0.78}
{"conformer": "4", "shape": "C1-Si2-C5-C6 -156°; Si2-C5-C6-C7 -62°; C5-C6-C7-C8 -67°; Si2-C5-C13-C14 180°; C5-C13-C14-O15 62°", "energy_above_the_lowest_kcal_per_mol": 1.33}
{"conformer": "5", "shape": "C1-Si2-C5-C6 55°; Si2-C5-C6-C7 166°; C5-C6-C7-C8 109°; Si2-C5-C13-C14 -80°; C5-C13-C14-O15 175°", "energy_above_the_lowest_kcal_per_mol": 1.40}